Computed isomers of C13H16O2 (gas phase, 298.15 K, machine-learned potential, ±0.03 eV):

isomer: ΔH relative to the lowest isomer listed (eV)
O=C1CC[C@H](CO)C[C@@H]1c1ccccc1: 0.578
CC[C@H]1C[C@H](Cc2ccccc2)OC1=O: 0.000
O=C1CC[C@H](Cc2ccccc2)C[C@@H]1O: 0.311